Acidities, calculated (gas phase, 298.15 K, ±0.4 kcal/mol):

C#CCCC(O)O

ion formed     atom  deprotonation enthalpy (kcal/mol)
C#CCCC([O-])O  O     359.2
[C-]#CCCC(O)O  C     367.0

CN(C)C(=O)CBr

ion formed         atom  deprotonation enthalpy (kcal/mol)
CN(C)C(=O)[CH-]Br  C     365.8